Effects of one substituent (calculated, gas phase, 298.15 K, from a machine-learned potential, ±2 kJ/mol):

**Bond dissociation enthalpy**

substituent: molecule, product, bond dissociation enthalpy (kJ/mol)
methylthio: COP(=O)(CSC)OC, C[O] + CO[P](=O)CSC, 458.8
silyl: COP(=O)(C[SiH3])OC, C[O] + CO[P](=O)C[SiH3], 456.2
trimethylsilyl: COP(=O)(C[Si](C)(C)C)OC, C[O] + CO[P](=O)C[Si](C)(C)C, 454.9
cyclopropyl: COP(=O)(CC1CC1)OC, C[O] + CO[P](=O)CC1CC1, 459.5
cyclobutyl: COP(=O)(CC1CCC1)OC, C[O] + CO[P](=O)CC1CCC1, 456.8

hydroxymethyl: CCCC(=O)Nc1cccc(CO)c1, CCCC(=O)Nc1[c]c(CO)ccc1 + [H], 476.0
nitro: CCCC(=O)Nc1cccc([N+](=O)[O-])c1, CCCC(=O)Nc1[c]c([N+](=O)[O-])ccc1 + [H], 484.8
aminomethyl: CCCC(=O)Nc1cccc(CN)c1, CCCC(=O)Nc1[c]c(CN)ccc1 + [H], 471.8
H: CCCC(=O)Nc1ccccc1, CCCC(=O)Nc1[c]cccc1 + [H], 472.4
ethyl: CCCC(=O)Nc1cccc(CC)c1, CCCC(=O)Nc1[c]c(CC)ccc1 + [H], 472.9

**Deprotonation enthalpy**

substituent: molecule, product, deprotonation enthalpy (kJ/mol)
nitro: CN(C)C(O)C(=O)OC[N+](=O)[O-], CN(C)C([O-])C(=O)OC[N+](=O)[O-], 1478.4
phenyl: CN(C)C(O)C(=O)OCc1ccccc1, CN(C)C([O-])C(=O)OCc1ccccc1, 1513.2
formyl: CN(C)C(O)C(=O)OCC=O, CN(C)C([O-])C(=O)OCC=O, 1494.9
methoxycarbonyl: COC(=O)COC(=O)C(O)N(C)C, COC(=O)COC(=O)C([O-])N(C)C, 1510.9
acetyl: CC(=O)COC(=O)C(O)N(C)C, CC(=O)COC(=O)C([O-])N(C)C, 1483.8